Calculated bonds broken and formed (isolated molecules, 298.15 K, bond dissociation enthalpies in kJ/mol, from a machine-learned potential, ±2 kJ/mol)

C=CCOC(=O)CO + OO -> C=CCO + O=C(CO)OO: ΔH 6 kJ/mol
  broken: C-O in C=CCOC(=O)CO 323, O-O in OO 210
  formed: C-O in C=CCO 331, O-O in O=C(CO)OO 196